Calculated conformers (gas phase, atoms numbered as in the SMILES, hydrogens last, ±0.4 kJ/mol):

CNC(F)(F)N(OB(O)O)c1cnnnc1:

| conformer | shape | relative energy (kJ/mol) |
| --- | --- | --- |
| 1 | C1-N2-C3-F4 61°; N2-C3-N6-O7 64°; C3-N6-O7-B8 -103°; N6-O7-B8-O9 -180°; O7-B8-O9-H21 -180° | 0.00 |
| 2 | C1-N2-C3-F4 -33°; N2-C3-N6-O7 -160°; C3-N6-O7-B8 101°; N6-O7-B8-O9 -178°; O7-B8-O9-H21 3° | 4.82 |

CNC(F)(F)c1ccccc1S(=O)(=O)c1cccc2ccccc12:

| conformer | shape | relative energy (kJ/mol) |
| --- | --- | --- |
| 1 | C1-N2-C3-F4 -52°; N2-C3-C6-C7 -99°; C10-C11-S12-O13 4°; C11-S12-C15-C16 -119°; hydrogen bond N2-H···O14 2.06 Å | 0.00 |
| 2 | C1-N2-C3-F4 -51°; N2-C3-C6-C7 -97°; C10-C11-S12-O13 12°; C11-S12-C15-C16 11°; hydrogen bond N2-H···O14 2.08 Å | 3.92 |
| 3 | C1-N2-C3-F4 59°; N2-C3-C6-C7 -99°; C10-C11-S12-O13 -88°; C11-S12-C15-C16 -117°; hydrogen bond N2-H···O14 2.02 Å | 7.15 |
| 4 | C1-N2-C3-F4 -179°; N2-C3-C6-C7 -101°; C10-C11-S12-O13 4°; C11-S12-C15-C16 -119°; hydrogen bond N2-H···O14 2.01 Å | 8.09 |
| 5 | C1-N2-C3-F4 -51°; N2-C3-C6-C7 96°; C10-C11-S12-O13 112°; C11-S12-C15-C16 -120° | 11.84 |

CNC(F)(F)c1nc(N)c[nH]1:

| conformer | shape | relative energy (kJ/mol) |
| --- | --- | --- |
| 1 | C1-N2-C3-F4 -73°; N2-C3-C6-N7 -35°; N7-C8-N9-H16 -146° | 0.00 |
| 2 | C1-N2-C3-F4 -74°; N2-C3-C6-N7 -32°; N7-C8-N9-H16 20° | 0.27 |
| 3 | C1-N2-C3-F4 64°; N2-C3-C6-N7 -38°; N7-C8-N9-H16 -20° | 10.08 |
| 4 | C1-N2-C3-F4 64°; N2-C3-C6-N7 -37°; N7-C8-N9-H16 146° | 10.97 |
| 5 | C1-N2-C3-F4 62°; N2-C3-C6-N7 82°; N7-C8-N9-H16 -140° | 13.36 |

CNC(F)(F)c1nncs1:

| conformer | shape | relative energy (kJ/mol) |
| --- | --- | --- |
| 1 | C1-N2-C3-F4 71°; N2-C3-C6-N7 30° | 0.00 |
| 2 | C1-N2-C3-F4 61°; N2-C3-C6-N7 -28° | 9.02 |
| 3 | C1-N2-C3-F4 -61°; N2-C3-C6-N7 27° | 11.17 |
| 4 | C1-N2-C3-F4 -59°; N2-C3-C6-N7 -94° | 11.55 |
| 5 | C1-N2-C3-F4 180°; N2-C3-C6-N7 -69° | 18.30 |

CN[C@](F)(Oc1nnon1)c1nnno1:

| conformer | shape | relative energy (kJ/mol) |
| --- | --- | --- |
| 1 | C1-N2-C3-F4 46°; N2-C3-O5-C6 -50°; C3-O5-C6-N7 -50°; N2-C3-C11-N12 -20° | 0.00 |
| 2 | C1-N2-C3-F4 46°; N2-C3-O5-C6 -61°; C3-O5-C6-N7 157°; N2-C3-C11-N12 -22° | 1.43 |
| 3 | C1-N2-C3-F4 173°; N2-C3-O5-C6 -178°; C3-O5-C6-N7 177°; N2-C3-C11-N12 82° | 8.39 |
| 4 | C1-N2-C3-F4 50°; N2-C3-O5-C6 -63°; C3-O5-C6-N7 171°; N2-C3-C11-N12 155° | 9.22 |
| 5 | C1-N2-C3-F4 -60°; N2-C3-O5-C6 -178°; C3-O5-C6-N7 -176°; N2-C3-C11-N12 75° | 9.42 |

CN[C@H](N(N)CCO)[P@](C)c1ncco1:

| conformer | shape | relative energy (kJ/mol) |
| --- | --- | --- |
| 1 | C1-N2-C3-N4 -75°; N2-C3-N4-N5 -46°; C3-N4-N5-H21 31°; C3-N4-C6-C7 142°; N4-C6-C7-O8 -69°; hydrogen bond N5-H···N2 2.28 Å; hydrogen bond O8-H···N12 2.01 Å | 0.00 |
| 2 | C1-N2-C3-N4 -154°; N2-C3-N4-N5 -50°; C3-N4-N5-H21 87°; C3-N4-C6-C7 78°; N4-C6-C7-O8 54° | 0.69 |
| 3 | C1-N2-C3-N4 -139°; N2-C3-N4-N5 57°; C3-N4-N5-H21 76°; C3-N4-C6-C7 -169°; N4-C6-C7-O8 -74° | 1.63 |
| 4 | C1-N2-C3-N4 -164°; N2-C3-N4-N5 55°; C3-N4-N5-H21 55°; C3-N4-C6-C7 166°; N4-C6-C7-O8 -57° | 10.51 |
| 5 | C1-N2-C3-N4 -68°; N2-C3-N4-N5 162°; C3-N4-N5-H21 178°; C3-N4-C6-C7 81°; N4-C6-C7-O8 -77°; hydrogen bond O8-H···N2 1.84 Å | 15.41 |